Tautomeric equilibria (computed, isolated molecules, 298.15 K, ±1.6 kJ/mol):

| tautomer A | tautomer B | ΔH (A to B) (kJ/mol) | ΔG (A to B) (kJ/mol) |
| --- | --- | --- | --- |
| CC(O)=C(C)CC(C)C | CC(=O)C(C)CC(C)C | -43 | -43 |
| C=C(O)C(C)CC(C)C | CC(=O)C(C)CC(C)C | -46 | -48 |
| C=C(O)C(C)CC1CC1 | CC(=O)C(C)CC1CC1 | -49 | -51 |
| CC(O)=C(C)CC1CC1 | CC(=O)C(C)CC1CC1 | -50 | -49 |
| C=C(O)C(C)CCN | CC(=O)C(C)CCN | -50 | -55 |
| CC(O)=C(C)CCN | CC(=O)C(C)CCN | -36 | -38 |
| C=C(O)C(C)CF | CC(=O)C(C)CF | -46 | -50 |
| CC(O)=C(C)CF | CC(=O)C(C)CF | -42 | -41 |